Computed conformers (isolated molecules, atoms numbered as in the SMILES, hydrogens last, from a machine-learned potential, ±0.1 kcal/mol):

Cc1ccccc1CO[C@@H]1CCc2ccccc2C1:

conformer	shape	ΔE (kcal/mol)
1	C6-C7-C8-O9 123°; C7-C8-O9-C10 -78°; C8-O9-C10-C11 -162°	0.00
2	C6-C7-C8-O9 114°; C7-C8-O9-C10 -68°; C8-O9-C10-C11 -82°	0.82
3	C6-C7-C8-O9 110°; C7-C8-O9-C10 -66°; C8-O9-C10-C11 -141°	1.10
4	C6-C7-C8-O9 106°; C7-C8-O9-C10 174°; C8-O9-C10-C11 -84°	1.52
5	C6-C7-C8-O9 1°; C7-C8-O9-C10 -179°; C8-O9-C10-C11 -79°	1.64

CN1CN[C@@H](Cl)[C@@]1(Cl)[Si](C)(C)C:

conformer	shape	ΔE (kcal/mol)
1	C5-C7-Si9-C10 -153°	0.00
2	C5-C7-Si9-C10 -155°	0.38

CN1CN[C@@H](Cl)[C@]1(Cl)[Si](C)(C)C:

conformer	shape	ΔE (kcal/mol)
1	C5-C7-Si9-C10 170°	0.00
2	C5-C7-Si9-C10 173°	1.24
3	C5-C7-Si9-C10 71°	8.61

O=C(/C=C/[C@@H](O)c1cccs1)Oc1ccccc1:

conformer	shape	ΔE (kcal/mol)
1	O1-C2-C3-C4 -2°; C3-C4-C5-O6 -5°; C4-C5-O6-H22 167°; C4-C5-C7-C8 125°; O1-C2-O12-C13 0°	0.00
2	O1-C2-C3-C4 176°; C3-C4-C5-O6 -5°; C4-C5-O6-H22 167°; C4-C5-C7-C8 124°; O1-C2-O12-C13 -2°	0.56
3	O1-C2-C3-C4 -1°; C3-C4-C5-O6 -7°; C4-C5-O6-H22 163°; C4-C5-C7-C8 -41°; O1-C2-O12-C13 0°	0.60
4	O1-C2-C3-C4 2°; C3-C4-C5-O6 -5°; C4-C5-O6-H22 163°; C4-C5-C7-C8 -41°; O1-C2-O12-C13 0°	0.61
5	O1-C2-C3-C4 1°; C3-C4-C5-O6 -3°; C4-C5-O6-H22 92°; C4-C5-C7-C8 138°; O1-C2-O12-C13 -1°	0.76

C#CC[C@@H](C=C)C[C@@H](C=C)c1ccc(OC)cc1:

conformer	shape	ΔE (kcal/mol)
1	C2-C3-C4-C5 175°; C3-C4-C5-C6 -115°; C3-C4-C7-C8 172°; C4-C7-C8-C9 175°; C7-C8-C9-C10 4°	0.00
2	C2-C3-C4-C5 63°; C3-C4-C5-C6 -119°; C3-C4-C7-C8 176°; C4-C7-C8-C9 175°; C7-C8-C9-C10 130°	0.59
3	C2-C3-C4-C5 -69°; C3-C4-C5-C6 -120°; C3-C4-C7-C8 55°; C4-C7-C8-C9 57°; C7-C8-C9-C10 -122°	1.03
4	C2-C3-C4-C5 171°; C3-C4-C5-C6 109°; C3-C4-C7-C8 169°; C4-C7-C8-C9 179°; C7-C8-C9-C10 3°	1.22
5	C2-C3-C4-C5 -73°; C3-C4-C5-C6 125°; C3-C4-C7-C8 54°; C4-C7-C8-C9 67°; C7-C8-C9-C10 14°	2.34

CC(C)(C)c1ccc(CCO)c(B(O)O)c1:

conformer	shape	ΔE (kcal/mol)
1	C1-C2-C5-C6 -1°; C7-C8-C9-C10 -95°; C8-C9-C10-O11 62°; C9-C10-O11-H32 -56°; C8-C12-B13-O14 180°	0.00
2	C1-C2-C5-C6 0°; C7-C8-C9-C10 96°; C8-C9-C10-O11 60°; C9-C10-O11-H32 -73°; C8-C12-B13-O14 141°	0.36
3	C1-C2-C5-C6 119°; C7-C8-C9-C10 96°; C8-C9-C10-O11 176°; C9-C10-O11-H32 -63°; C8-C12-B13-O14 6°	0.84
4	C1-C2-C5-C6 179°; C7-C8-C9-C10 95°; C8-C9-C10-O11 176°; C9-C10-O11-H32 -63°; C8-C12-B13-O14 7°	0.90
5	C1-C2-C5-C6 180°; C7-C8-C9-C10 97°; C8-C9-C10-O11 -63°; C9-C10-O11-H32 -62°; C8-C12-B13-O14 6°	2.12